**Calculated bonds broken and formed (isolated molecules, 298.15 K, bond dissociation enthalpies in kJ/mol, ±2 kJ/mol)**

C#CCCC(=O)CC(O)C#N + chlorine, ClCl → C#CC(Cl)CC(=O)CC(O)C#N + hydrogen chloride, Cl
Broken: C-H in C#CCCC(=O)CC(O)C#N 375.9, Cl-Cl in chlorine, ClCl 242.0
Formed: C-Cl in C#CC(Cl)CC(=O)CC(O)C#N 291.9, H-Cl in hydrogen chloride, Cl 431.1
ΔH = 617.9 - 723.0 = -105.1 kJ/mol

C=C(C)C(O)CC(=O)Cc1ccc(C#N)cc1 + hydrogen, [H][H] → water, O + C=C(C)CCC(=O)Cc1ccc(C#N)cc1
Broken: O-C in C=C(C)C(O)CC(=O)Cc1ccc(C#N)cc1 349.8, H-H in hydrogen, [H][H] 435.4
Formed: O-H in water, O 496.4, C-H in C=C(C)CCC(=O)Cc1ccc(C#N)cc1 364.6
ΔH = 785.2 - 861.0 = -75.8 kJ/mol

C=C(C)C(O)CC(C)=O + hydrogen peroxide, OO → methanol, CO + C=C(C)C(O)CC(=O)O
Broken: C-C in C=C(C)C(O)CC(C)=O 358.6, O-O in hydrogen peroxide, OO 209.5
Formed: C-O in methanol, CO 384.1, C-O in C=C(C)C(O)CC(=O)O 460.8
ΔH = 568.1 - 844.9 = -276.8 kJ/mol

C=C(C)CC(=O)CCO + water, O → C=C(C)O + CC(=O)CCO
Broken: C-C in C=C(C)CC(=O)CCO 387.9, O-H in water, O 496.4
Formed: C-O in C=C(C)O 458.8, C-H in CC(=O)CCO 403.2
ΔH = 884.3 - 862.0 = 22.3 kJ/mol